# Electron affinities of radicals, computed (isolated molecules, 298.15 K, ±0.5 kcal/mol)

radical: anion, electron affinity (kcal/mol)
CCc1csc([NH])n1: CCc1csc([NH-])n1, 46.6
CCc1csc([O])n1: CCc1csc([O-])n1, 59.5
CCc1csc([S])n1: CCc1csc([S-])n1, 62.0